A distorted molecule: computed positions (Å) and forces (kcal/mol/Å, ±0.2); atoms in the order of the SMILES, hydrogens last

## O=C=C(C[C@@H]1CO1)c1ccc(C(F)(F)F)cc1

Energy above the relaxed shape: 56.9 kcal/mol

26
positions, forces
O -3.598 0.380 1.586 131.7 -7.2 1.0
C -2.368 0.344 1.541 -77.4 13.8 -17.3
C -0.999 0.441 1.375 -107.5 -3.1 71.6
C -0.240 0.472 2.626 23.3 25.4 30.2
C 0.154 -0.867 3.128 136.2 57.2 15.2
C 0.172 -2.044 2.275 13.8 -28.7 -43.9
O -0.745 -1.768 3.288 -113.7 -84.7 38.3
C -0.461 0.450 0.123 -67.5 28.1 -157.3
C 0.821 0.370 -0.222 72.2 -30.6 191.3
C 1.414 0.354 -1.366 93.7 2.0 -119.9
C 0.684 0.506 -2.505 -63.6 23.1 -25.3
C 1.230 0.507 -3.869 48.0 -69.2 7.1
F 1.294 -0.796 -4.350 -4.0 8.9 9.4
F 2.493 0.915 -3.905 14.9 12.6 2.8
F 0.573 1.142 -4.757 -35.6 38.1 -29.5
C -0.726 0.710 -2.414 71.0 -25.2 140.7
C -1.282 0.675 -1.107 7.4 -11.8 16.2
H -0.799 0.884 3.468 -8.5 7.8 -5.2
H 0.633 1.152 2.526 -8.0 -13.1 -0.6
H 0.931 -0.869 3.969 -18.6 9.2 -26.7
H -0.310 -1.999 1.291 10.5 3.8 7.0
H 0.858 -2.906 2.378 -10.4 17.1 10.0
H 1.531 0.175 0.678 -24.2 10.6 -32.9
H 2.534 0.266 -1.472 -33.3 0.2 7.8
H -1.310 0.792 -3.202 -59.2 12.2 -83.0
H -2.368 0.737 -0.963 8.7 3.8 -7.0